Reaction thermochemistry (computed, isolated molecules, 298.15 K, ±3 kJ/mol):

reaction: heat of reaction (kJ/mol)
CN(C)c1cccc2cncnc12 + ClCl (chlorine) -> CN(C)c1ccc(Cl)c2cncnc12 + Cl (hydrogen chloride): -108
CN(C)c1cccc2cncnc12 + ClCl (chlorine) -> CN(C)c1c(Cl)ccc2cncnc12 + Cl (hydrogen chloride): -106